Relaxed molecules, calculated positions (Å). Atoms in the order of the SMILES, hydrogens last

CCCC(=C=O)CO:

18
CCCC(=C=O)CO
C -2.105 0.222 1.604
C -0.948 0.669 0.724
C 0.086 -0.438 0.544
C 1.207 -0.058 -0.397
C 2.421 0.164 0.057
O 3.497 0.364 0.459
C 0.958 0.062 -1.874
O 0.565 -1.173 -2.458
H -2.838 1.018 1.732
H -2.616 -0.637 1.166
H -1.752 -0.070 2.594
H -0.460 1.543 1.158
H -1.328 0.976 -0.253
H 0.493 -0.714 1.518
H -0.402 -1.330 0.143
H 1.837 0.473 -2.375
H 0.124 0.737 -2.061
H 1.261 -1.811 -2.282

Double bonds: C4=C5, C5=O6

Angles: C1–C2–C3 112°, C2–C3–C4 113°, C3–C4–C5 121°, C3–C4–C7 121°, C5–C4–C7 119°, C4–C5–O6 180°, C4–C7–O8 112°

CSC[C@H](C(=O)O)C(F)F:

18
CSC[C@H](C(=O)O)C(F)F
C -1.443 -1.676 1.403
S 0.036 -2.123 0.479
C 0.935 -0.563 0.561
C 0.242 0.594 -0.158
C -0.015 0.216 -1.599
O 0.857 0.000 -2.396
O -1.323 0.149 -1.885
C 1.122 1.826 -0.142
F 0.466 2.864 -0.719
F 1.383 2.183 1.141
H -2.022 -2.589 1.522
H -2.047 -0.949 0.864
H -1.181 -1.293 2.387
H 1.114 -0.294 1.600
H 1.896 -0.763 0.085
H -0.696 0.854 0.330
H -1.390 -0.122 -2.810
H 2.066 1.685 -0.664

Double bond: C5=O6

Angles: C1–S2–C3 100°, S2–C3–C4 114°, C3–C4–C5 110°, C3–C4–C8 110°, C5–C4–C8 108°, C4–C5–O6 124°, C4–C5–O7 112°, O6–C5–O7 124°, C4–C8–F9 110°, C4–C8–F10 110°, F9–C8–F10 107°

C4 [C@H]: H16, C5, C8 anticlockwise seen from C3

C=C[C@H](N/C=C/[S@](C)=O)C(F)F:

23
C=C[C@H](N/C=C/[S@](C)=O)C(F)F
C 2.886 -1.545 1.098
C 2.057 -1.927 0.132
C 0.726 -1.288 -0.149
N 0.263 -0.475 0.944
C -0.692 0.493 0.774
C -1.177 0.971 -0.383
S -2.394 2.248 -0.287
C -1.415 3.552 -1.042
O -2.531 2.609 1.147
C -0.314 -2.345 -0.500
F -0.379 -3.275 0.486
F 0.051 -2.988 -1.641
H 2.650 -0.723 1.759
H 3.834 -2.043 1.237
H 2.324 -2.742 -0.527
H 0.822 -0.647 -1.031
H 0.308 -0.903 1.852
H -1.063 0.940 1.689
H -0.941 0.605 -1.373
H -1.134 3.253 -2.050
H -0.536 3.713 -0.421
H -2.036 4.444 -1.074
H -1.310 -1.928 -0.639

Double bonds: C1=C2, C5=C6, S7=O9

Angles: C1–C2–C3 124°, C2–C3–N4 113°, C2–C3–C10 111°, N4–C3–C10 110°, C3–N4–C5 122°, N4–C5–C6 128°, C5–C6–S7 117°, C6–S7–C8 97°, C6–S7–O9 107°, C8–S7–O9 106°, C3–C10–F11 110°, C3–C10–F12 110°, F11–C10–F12 107°

C3 [C@H]: H16, N4, C10 anticlockwise seen from C2
C5=C6 E: N4 and S7 on opposite sides

c1csc([C@H]2COOO2)c1:

16
c1csc([C@H]2COOO2)c1
C -0.342 2.624 0.130
C -1.631 2.180 0.064
S -1.716 0.493 -0.216
C -0.002 0.357 -0.237
C 0.674 -0.958 -0.384
C 0.408 -1.989 0.745
O -0.331 -3.015 0.108
O 0.267 -3.001 -1.199
O 0.143 -1.611 -1.542
C 0.597 1.572 -0.046
H -0.075 3.657 0.289
H -2.536 2.757 0.140
H 1.748 -0.803 -0.499
H -0.219 -1.593 1.539
H 1.347 -2.376 1.140
H 1.669 1.702 -0.033

Aromatic bonds: C1:C2, C1:C10, C2:S3, S3:C4, C4:C10

Angles: C2–C1–C10 112°, C1–C2–S3 112°, C2–S3–C4 92°, S3–C4–C5 122°, S3–C4–C10 111°, C5–C4–C10 127°, C4–C5–C6 116°, C4–C5–O9 108°, C6–C5–O9 103°, C5–C6–O7 104°, C6–O7–O8 101°, O7–O8–O9 101°, C5–O9–O8 102°, C1–C10–C4 113°